# Reaction enthalpies from bond strengths (calculated, isolated molecules, 298.15 K, bond dissociation enthalpies in kcal/mol, ±0.5 kcal/mol)

CONC(C(=O)O)N(C)C + chloromethane, CCl → methane, C + CONC(Cl)(C(=O)O)N(C)C: ΔH -0.6 kcal/mol
  broken: H-C in CONC(C(=O)O)N(C)C 81.6, C-Cl in chloromethane, CCl 83.6
  formed: H-C in methane, C 104.7, C-Cl in CONC(Cl)(C(=O)O)N(C)C 61.1